Computed effects of one substituent (isolated molecules, 298.15 K, from a machine-learned potential, ±0.5 kcal/mol):

Bond dissociation enthalpy

substituent	molecule	product	bond dissociation enthalpy (kcal/mol)
hydroxy	OCc1cc2cccc(O)c2[nH]1	OCc1cc2c[c]cc(O)c2[nH]1 + [H]	113.0
bromo	OCc1cc2cccc(Br)c2[nH]1	OCc1cc2c[c]cc(Br)c2[nH]1 + [H]	113.1
acetyl	CC(=O)c1cccc2cc(CO)[nH]c12	CC(=O)c1c[c]cc2cc(CO)[nH]c12 + [H]	113.3
acetoxy	CC(=O)Oc1cccc2cc(CO)[nH]c12	CC(=O)Oc1c[c]cc2cc(CO)[nH]c12 + [H]	113.4
carboxy	O=C(O)c1cccc2cc(CO)[nH]c12	O=C(O)c1c[c]cc2cc(CO)[nH]c12 + [H]	113.4

Proton affinity

substituent	molecule	product	proton affinity (kcal/mol)
methoxy	COC(=O)C(=O)CCO	COC(=O)C(=[OH+])CCO	195.5
4-cyanophenyl	N#Cc1ccc(C(=O)C(=O)CCO)cc1	N#Cc1ccc(C(=O)C(=[OH+])CCO)cc1	195.7
phenoxy	O=C(CCO)C(=O)Oc1ccccc1	O=C(Oc1ccccc1)C(=[OH+])CCO	198.2
allyl	C=CCC(=O)C(=O)CCO	C=CCC(=O)C(=[OH+])CCO	198.5
benzyl	O=C(CCO)C(=O)Cc1ccccc1	O=C(Cc1ccccc1)C(=[OH+])CCO	201.2

substituent	molecule	product	proton affinity (kcal/mol)
formyl	O=Cc1ccncc1C1CC1	O=Cc1cc[nH+]cc1C1CC1	221.2
acetoxy	CC(=O)Oc1ccncc1C1CC1	CC(=O)Oc1cc[nH+]cc1C1CC1	228.6
phenyl	c1ccc(-c2ccncc2C2CC2)cc1	c1ccc(-c2cc[nH+]cc2C2CC2)cc1	231.2
ethyl	CCc1ccncc1C1CC1	CCc1cc[nH+]cc1C1CC1	231.6
isopropyl	CC(C)c1ccncc1C1CC1	CC(C)c1cc[nH+]cc1C1CC1	232.1